## Geometry, computed (gas phase, Å, at the energy minimum)

35
C11H19Cl2N3
Cl -2.0054 2.3932 -0.3634
H -0.7437 2.4114 1.5915
C -2.2700 -2.2068 0.9795
H 3.4006 -2.1572 0.5146
N 2.1573 1.3327 -1.7876
C -0.8723 0.3266 1.0680
H -2.3151 0.6957 2.6317
C 0.6834 -0.3869 -0.8219
C -0.6860 -0.6059 -0.1352
H 0.7406 3.0444 -0.3169
C 1.8353 -0.8612 0.0217
H 2.4815 -2.5683 -1.0386
C 2.6091 -1.9235 -0.1822
H -0.1286 -2.3619 0.9807
H 1.4592 1.8230 0.7200
N -2.4409 -1.3215 2.1259
H -0.8603 -2.7097 -0.5788
N 2.2311 2.5209 -2.5704
C 0.8422 1.0952 -1.2056
H -1.4464 -0.3375 -0.8764
H -3.0723 -1.9824 0.2713
H 1.3360 2.7181 -3.0126
C -2.2216 0.0645 1.7462
H 0.0437 1.3138 -1.9289
C -0.6730 1.7907 0.7004
H 2.0221 -0.2467 0.8948
H -0.0878 0.1040 1.8037
H -3.0220 0.3505 1.0617
C -0.9182 -2.0537 0.2906
H -1.7839 -1.5847 2.8512
Cl 0.6348 -1.3100 -2.3823
C 0.6554 2.0063 0.0037
H 2.4442 3.2921 -1.9544
H 2.3826 0.5698 -2.4122
H -2.4116 -3.2351 1.3103
SMILES: C=C[C@]1(Cl)[C@H](NN)C[C@@H](Cl)[C@H]2CNCC[C@@H]21

35
C11H19Cl2N3
H 2.6002 -1.2666 0.0301
C -1.6055 0.2806 0.0199
C 0.3887 2.2511 0.8307
C 0.5372 3.0600 1.8763
H -3.0712 -2.6881 -0.1238
H 2.4407 -1.0770 -1.7071
C 0.6646 -1.7684 -0.7027
C -0.0243 -1.6114 0.6442
N -2.2975 -2.0389 -0.1348
H -3.5819 -0.4285 -0.4435
H -0.0244 -1.5355 -1.5111
H -1.0233 -3.5175 0.5951
N 1.3342 2.4016 -2.0601
C -1.2693 -2.4768 0.7962
C 0.8187 0.8157 0.7227
H -1.3362 0.3266 -1.0331
H -1.6035 -2.4022 1.8431
H 1.1572 0.4479 -2.5304
Cl 1.9505 0.4228 2.0876
H -0.7048 -0.0437 1.9204
H 2.5901 1.0900 -0.4512
H -1.9340 1.2762 0.3185
C -0.3963 -0.1320 0.8736
Cl 1.1371 -3.4835 -0.9803
H 0.1560 4.0701 1.8342
H -3.1090 -0.6438 1.2495
N 0.9387 1.0627 -1.7553
H -0.1080 2.6172 -0.0564
H 0.6918 -1.9104 1.4134
C 1.9273 -0.9264 -0.7556
H 1.0425 2.7479 2.7779
C 1.6393 0.5613 -0.5699
H 2.2074 2.4127 -2.5780
C -2.7520 -0.6997 0.2082
H 0.6191 2.8061 -2.6484
SMILES: C=C[C@]1(Cl)[C@H](NN)C[C@@H](Cl)[C@@H]2CNCC[C@@H]21

25
C9H15Cl
C 0.1154 1.2596 0.2486
H 0.5093 3.1193 -1.5315
Cl 2.5377 0.0262 0.1862
H -1.0752 0.9991 2.0159
H 1.5139 3.0063 -3.0734
H 0.4369 0.1061 2.0370
H -0.7709 -2.0214 2.6812
H 0.6494 2.1334 0.6218
C -1.6110 -1.6963 2.0651
H -2.1317 -2.5863 1.7114
C 1.4742 1.2715 -1.8973
H -0.7365 1.6191 -0.3368
H -0.7130 -2.5195 -0.4035
H -1.9811 -0.5302 0.3085
H 1.0239 -1.3734 -1.7852
H -2.2946 -1.1335 2.7009
H -0.5050 -0.5019 -1.8024
H 0.6542 -2.0200 0.5798
C -0.1888 -1.6475 -0.0077
C 1.0116 0.4860 -0.7078
C -0.3995 0.4034 1.3992
H 2.1220 0.7230 -2.5721
C -1.1162 -0.8491 0.9033
C 1.1440 2.5305 -2.1773
C 0.3312 -0.8043 -1.1641
SMILES: C=C[C@@]1(Cl)CC[C@H](C)CC1

23
C7H11F3N2
F 0.9895 1.7666 -0.8223
H 2.0083 -0.5681 0.9551
H -1.1804 1.7073 0.5537
H 0.1598 2.6248 -2.8642
C 0.6834 -0.5723 -0.7700
H 0.8292 -2.3137 2.2556
N -0.6474 -0.2240 2.5824
F -0.5928 -2.5366 0.8869
H 0.0133 -1.3461 -1.1391
H 0.7397 1.0812 1.8399
H -1.4296 -0.7809 2.2612
C -0.6698 1.9400 -2.9526
H -1.0126 0.5281 3.1484
C 0.9608 -0.7601 0.7285
H -1.7116 0.3055 -2.1311
C -0.0241 0.7725 -0.8385
C 0.0842 0.2984 1.4535
C 0.6877 -2.1679 1.1887
N -0.7642 0.8046 0.3698
C -0.8805 0.9935 -2.0429
F 1.5039 -3.0293 0.5197
H 1.5809 -0.5647 -1.3801
H -1.3277 2.0414 -3.8027
SMILES: C=C[C@]1(F)C[C@H](C(F)F)[C@H](N)N1

23
C7H11F3N2
C -1.2400 -0.1742 -2.2049
H -2.3067 -0.3378 -2.2894
H 0.5374 0.4337 -3.1433
C -0.9771 0.5807 0.2424
F 1.5079 1.3978 2.8881
H -0.9934 0.4604 -4.1903
C 1.2138 -0.3919 0.5431
H 1.7421 -2.1864 1.3605
F -1.2960 -1.6822 -0.4397
H -1.4029 1.4890 -0.1732
H 1.0751 -1.4212 -1.2905
C 0.3764 0.8379 0.9179
C -0.5252 0.2621 -3.2379
H -1.7041 0.1501 0.9295
C -0.6676 -0.4539 -0.8519
H 0.8465 1.7155 0.4749
H 2.2750 -0.1550 0.5336
H -0.1106 0.2485 2.9645
N 1.0184 -1.4915 1.4749
F -0.5206 2.1699 2.6190
N 0.7399 -0.5899 -0.8249
H 0.1319 -1.9491 1.3027
C 0.2798 1.0875 2.3949
SMILES: C=C[C@]1(F)C[C@@H](C(F)F)[C@@H](N)N1